**Conformers (calculated, isolated molecules, atoms numbered as in the SMILES, hydrogens last, ±0.1 kcal/mol)**

CO[C@H]1C[C@]1(CCC[C@H]1CCC[C@]1(C)N)B(O)OC(C)(C)C

conformer: shape, relative energy (kcal/mol)
1: C1-O2-C3-C4 -156°; C4-C5-C6-C7 -69°; C5-C6-C7-C8 -57°; C6-C7-C8-C9 -180°; C7-C8-C9-C10 69°, 0.00
2: C1-O2-C3-C4 -155°; C4-C5-C6-C7 -78°; C5-C6-C7-C8 179°; C6-C7-C8-C9 176°; C7-C8-C9-C10 67°, 2.43
3: C1-O2-C3-C4 -155°; C4-C5-C6-C7 -78°; C5-C6-C7-C8 -178°; C6-C7-C8-C9 178°; C7-C8-C9-C10 71°, 3.10
4: C1-O2-C3-C4 -164°; C4-C5-C6-C7 4°; C5-C6-C7-C8 178°; C6-C7-C8-C9 179°; C7-C8-C9-C10 66°, 4.35
5: C1-O2-C3-C4 83°; C4-C5-C6-C7 -80°; C5-C6-C7-C8 -175°; C6-C7-C8-C9 -176°; C7-C8-C9-C10 -35°, 4.92

CO[C@H]1C[C@]1(CCC[C@@H]1CCC[C@@]1(C)N)B(O)OC(C)(C)C

1: C1-O2-C3-C4 -155°; C4-C5-C6-C7 -75°; C5-C6-C7-C8 -173°; C6-C7-C8-C9 -60°; C7-C8-C9-C10 -62°, 0.00
2: C1-O2-C3-C4 -155°; C4-C5-C6-C7 -75°; C5-C6-C7-C8 -171°; C6-C7-C8-C9 82°; C7-C8-C9-C10 -73°, 0.37
3: C1-O2-C3-C4 179°; C4-C5-C6-C7 174°; C5-C6-C7-C8 -59°; C6-C7-C8-C9 -179°; C7-C8-C9-C10 -65°, 1.28
4: C1-O2-C3-C4 82°; C4-C5-C6-C7 -79°; C5-C6-C7-C8 164°; C6-C7-C8-C9 62°; C7-C8-C9-C10 -168°, 1.89

CO[C@H]1C[C@@]1(CCC[C@H]1CCC[C@]1(C)N)B(O)OC(C)(C)C

1: C1-O2-C3-C4 82°; C4-C5-C6-C7 -161°; C5-C6-C7-C8 57°; C6-C7-C8-C9 67°; C7-C8-C9-C10 70°; hydrogen bond O17-H···O2 1.84 Å, 0.00
2: C1-O2-C3-C4 -152°; C4-C5-C6-C7 80°; C5-C6-C7-C8 178°; C6-C7-C8-C9 60°; C7-C8-C9-C10 60°, 4.07
3: C1-O2-C3-C4 80°; C4-C5-C6-C7 89°; C5-C6-C7-C8 -53°; C6-C7-C8-C9 -68°; C7-C8-C9-C10 153°; hydrogen bond O17-H···O2 1.81 Å, 4.29
4: C1-O2-C3-C4 -154°; C4-C5-C6-C7 81°; C5-C6-C7-C8 -179°; C6-C7-C8-C9 179°; C7-C8-C9-C10 66°, 5.99
5: C1-O2-C3-C4 79°; C4-C5-C6-C7 95°; C5-C6-C7-C8 -62°; C6-C7-C8-C9 85°; C7-C8-C9-C10 67°, 6.10

CCC(=O)NCCC(=O)O

1: C1-C2-C3-O4 -43°; C2-C3-N5-C6 -176°; C3-N5-C6-C7 80°; N5-C6-C7-C8 63°; C6-C7-C8-O9 2°, 0.00
2: C1-C2-C3-O4 -2°; C2-C3-N5-C6 -174°; C3-N5-C6-C7 82°; N5-C6-C7-C8 63°; C6-C7-C8-O9 -1°, 0.12
3: C1-C2-C3-O4 -39°; C2-C3-N5-C6 178°; C3-N5-C6-C7 -74°; N5-C6-C7-C8 -176°; C6-C7-C8-O9 4°, 2.35
4: C1-C2-C3-O4 -2°; C2-C3-N5-C6 -178°; C3-N5-C6-C7 -75°; N5-C6-C7-C8 -177°; C6-C7-C8-O9 5°, 2.45

C/N=C(\C[Si](C)(C)C)c1ccc(C#N)cc1

1: N2-C3-C4-Si5 -98°; C3-C4-Si5-C6 173°; N2-C3-C9-C10 25°, 0.00
2: N2-C3-C4-Si5 97°; C3-C4-Si5-C6 178°; N2-C3-C9-C10 163°, 0.06
3: N2-C3-C4-Si5 -92°; C3-C4-Si5-C6 60°; N2-C3-C9-C10 -153°, 0.25
4: N2-C3-C4-Si5 97°; C3-C4-Si5-C6 -145°; N2-C3-C9-C10 -15°, 0.36
5: N2-C3-C4-Si5 89°; C3-C4-Si5-C6 -127°; N2-C3-C9-C10 -171°, 0.49

O[C@H](Br)Cn1ncnn1

1: H10-O1-C2-Br3 76°; O1-C2-C4-N5 65°; C2-C4-N5-N6 -49°; hydrogen bond O1-H···N6 2.04 Å, 0.00
2: H10-O1-C2-Br3 75°; O1-C2-C4-N5 65°; C2-C4-N5-N6 129°; hydrogen bond O1-H···N9 2.04 Å, 0.34
3: H10-O1-C2-Br3 -72°; O1-C2-C4-N5 -64°; C2-C4-N5-N6 -63°, 1.92
4: H10-O1-C2-Br3 -62°; O1-C2-C4-N5 -177°; C2-C4-N5-N6 -114°, 2.55
5: H10-O1-C2-Br3 155°; O1-C2-C4-N5 -66°; C2-C4-N5-N6 59°; hydrogen bond O1-H···N6 2.05 Å, 3.47

14
O[C@H](Br)Cn1ncnn1 conformer 1, 0.00 kcal/mol
O 1.451 -1.049 1.322
C 0.115 -0.856 1.545
Br -0.990 -2.286 0.732
C -0.408 0.485 1.053
N -0.327 0.595 -0.388
N 0.769 0.296 -1.072
C 0.359 0.493 -2.318
N -0.924 0.897 -2.381
N -1.347 0.950 -1.141
H 1.641 -0.807 0.403
H -0.071 -0.955 2.609
H -1.453 0.620 1.313
H 0.199 1.272 1.501
H 0.986 0.344 -3.176

14
O[C@H](Br)Cn1ncnn1 conformer 2, 0.34 kcal/mol
O -0.848 -1.553 1.552
C 0.190 -1.676 0.670
Br 1.900 -1.028 1.436
C -0.029 -0.970 -0.659
N -0.112 0.468 -0.499
N 0.594 1.328 -1.210
C 0.206 2.480 -0.677
N -0.689 2.324 0.316
N -0.882 1.032 0.414
H -1.105 -0.620 1.595
H 0.367 -2.731 0.496
H 0.796 -1.157 -1.339
H -0.962 -1.332 -1.091
H 0.574 3.434 -1.005

14
O[C@H](Br)Cn1ncnn1 conformer 3, 1.92 kcal/mol
O 0.212 0.481 1.973
C 0.150 1.322 0.887
Br -0.511 3.116 1.378
C -0.834 0.744 -0.106
N -0.349 -0.530 -0.591
N 0.781 -0.656 -1.272
C 0.824 -1.968 -1.449
N -0.229 -2.606 -0.900
N -0.966 -1.672 -0.351
H 0.937 0.747 2.544
H 1.118 1.512 0.432
H -1.787 0.555 0.379
H -0.962 1.420 -0.947
H 1.615 -2.466 -1.978

14
O[C@H](Br)Cn1ncnn1 conformer 4, 2.55 kcal/mol
O 2.385 1.108 1.043
C 1.423 0.718 0.137
Br 0.614 2.263 -0.777
C 0.364 -0.024 0.926
N -0.664 -0.554 0.062
N -1.922 -0.145 0.079
C -2.437 -0.869 -0.904
N -1.530 -1.676 -1.492
N -0.401 -1.460 -0.862
H 3.094 1.556 0.575
H 1.810 0.111 -0.678
H 0.847 -0.849 1.448
H -0.115 0.638 1.640
H -3.469 -0.817 -1.196